**Torsional profiles (calculated, gas phase, the rest relaxed at each angle, atoms numbered as in the SMILES, hydrogens last, ±0.1 kcal/mol)**

**Nc1ccc(C2=CC2)cc1**

| C4-C5-C6-C7 angle (degrees) | relative energy (kcal/mol) |
| --- | --- |
| 0 | 0.0 |
| 15 | 0.2 |
| 30 | 0.8 |
| 45 | 1.8 |
| 60 | 3.1 |
| 75 | 4.5 |
| 90 | 5.3 |
| 105 | 4.5 |
| 120 | 3.0 |
| 135 | 1.7 |
| 150 | 0.8 |
| 165 | 0.2 |
| 180 | 0.0 |
| 195 | 0.2 |
| 210 | 0.8 |
| 225 | 1.7 |
| 240 | 3.0 |
| 255 | 4.5 |
| 270 | 5.3 |
| 285 | 4.5 |
| 300 | 3.1 |
| 315 | 1.8 |
| 330 | 0.8 |
| 345 | 0.2 |

**C[C@@H](Br)[C@@H]1CO1**

| C1-C2-C4-C5 angle (degrees) | relative energy (kcal/mol) |
| --- | --- |
| 0 | 3.2 |
| 15 | 2.0 |
| 30 | 1.7 |
| 45 | 2.1 |
| 60 | 3.0 |
| 75 | 4.0 |
| 90 | 4.3 |
| 105 | 3.1 |
| 120 | 1.4 |
| 135 | 0.2 |
| 150 | 0.0 |
| 165 | 0.7 |
| 180 | 2.1 |
| 195 | 3.6 |
| 210 | 4.3 |
| 225 | 3.8 |
| 240 | 3.0 |
| 255 | 2.3 |
| 270 | 2.3 |
| 285 | 3.0 |
| 300 | 4.5 |
| 315 | 6.3 |
| 330 | 6.7 |
| 345 | 5.1 |

**C[C@@](N)(C#N)C1CC1**

| C1-C2-C6-C7 angle (degrees) | relative energy (kcal/mol) |
| --- | --- |
| 0 | 3.5 |
| 15 | 2.3 |
| 30 | 1.8 |
| 45 | 1.9 |
| 60 | 2.5 |
| 75 | 3.9 |
| 90 | 5.4 |
| 105 | 5.5 |
| 120 | 3.9 |
| 135 | 2.2 |
| 150 | 1.3 |
| 165 | 1.3 |
| 180 | 2.1 |
| 195 | 3.3 |
| 210 | 4.4 |
| 225 | 4.1 |
| 240 | 2.5 |
| 255 | 0.8 |
| 270 | 0.0 |
| 285 | 0.2 |
| 300 | 1.5 |
| 315 | 3.5 |
| 330 | 5.0 |
| 345 | 4.9 |

**O=C1C[C@@H]1c1ccncc1**

| C3-C4-C5-C6 angle (degrees) | relative energy (kcal/mol) |
| --- | --- |
| 0 | 0.4 |
| 15 | 0.5 |
| 30 | 0.5 |
| 45 | 0.5 |
| 60 | 0.5 |
| 75 | 0.5 |
| 90 | 0.3 |
| 105 | 0.2 |
| 120 | 0.1 |
| 135 | 0.0 |
| 150 | 0.1 |
| 165 | 0.3 |
| 180 | 0.4 |
| 195 | 0.5 |
| 210 | 0.5 |
| 225 | 0.5 |
| 240 | 0.5 |
| 255 | 0.5 |
| 270 | 0.3 |
| 285 | 0.2 |
| 300 | 0.1 |
| 315 | 0.0 |
| 330 | 0.1 |
| 345 | 0.3 |

**C[SiH2]c1cccs1**

| C1-Si2-C3-C4 angle (degrees) | relative energy (kcal/mol) |
| --- | --- |
| 0 | 0.2 |
| 15 | 0.2 |
| 30 | 0.3 |
| 45 | 0.3 |
| 60 | 0.4 |
| 75 | 0.3 |
| 90 | 0.2 |
| 105 | 0.1 |
| 120 | 0.0 |
| 135 | 0.0 |
| 150 | 0.2 |
| 165 | 0.4 |
| 180 | 0.5 |
| 195 | 0.4 |
| 210 | 0.2 |
| 225 | 0.0 |
| 240 | 0.0 |
| 255 | 0.1 |
| 270 | 0.2 |
| 285 | 0.3 |
| 300 | 0.4 |
| 315 | 0.3 |
| 330 | 0.3 |
| 345 | 0.2 |